**Geometry (computed, isolated molecules, Å, at the energy minimum)**

**CC(=O)Nc1cncc(Br)c1, C7H7BrN2O**

Rotational constants (GHz): 1.477, 0.404, 0.318

18
CC(=O)Nc1cncc(Br)c1 C7H7BrN2O
H 0.973 0.482 2.302
H -1.919 -2.358 3.012
O -0.140 0.305 -2.347
C 0.207 -0.169 1.893
H 2.531 1.966 -1.616
C -1.027 -1.017 0.019
H 1.413 1.239 0.217
C -1.698 -1.804 0.944
C -1.393 -1.743 2.296
H 1.115 2.930 -2.051
N 0.731 0.690 -0.277
C -0.040 -0.168 0.516
C 0.642 0.896 -1.632
C 1.585 1.952 -2.154
Br -3.046 -2.982 0.356
H -1.252 -1.053 -1.032
N -0.444 -0.929 2.763
H 1.763 1.764 -3.207

**CC(=O)Nc1cncc(C(=O)O)c1, C8H8N2O3**

Rotational constants (GHz): 1.465, 0.486, 0.366

21
CC(=O)Nc1cncc(C(=O)O)c1 C8H8N2O3
O 0.835 -0.618 -2.245
O 1.584 -2.657 1.640
H 0.847 -1.136 -0.107
H -1.677 2.248 0.638
H -0.596 -0.137 3.810
H -1.066 0.671 -4.058
C -0.541 0.066 2.751
C 0.202 -0.768 1.922
C -0.412 0.601 0.076
C 0.278 -0.508 0.556
N -1.204 1.130 2.293
H 0.669 0.799 -4.355
H -0.204 2.136 -3.573
C 0.160 0.386 -2.340
C 0.904 -1.921 2.539
N -0.435 1.001 -1.266
H -0.969 1.829 -1.462
C -1.132 1.378 0.990
H 2.002 -3.369 2.140
O 0.881 -2.184 3.714
C -0.126 1.054 -3.663

**CC(=O)Nc1cncc(C(N)=O)c1, C8H9N3O2**

Rotational constants (GHz): 1.464, 0.485, 0.366

22
CC(=O)Nc1cncc(C(N)=O)c1 C8H9N3O2
C -0.356 -0.604 0.545
C -1.479 -0.773 1.359
H 0.185 -2.564 0.791
H -1.708 -1.755 1.760
H 0.120 4.206 -1.522
C -2.049 1.425 1.211
H 3.075 -3.158 -1.011
O -1.374 4.033 0.431
N 0.072 3.283 -1.133
N -2.309 0.209 1.694
N 0.441 -1.729 0.293
C -0.788 3.105 -0.094
H 0.788 0.822 -0.558
C -0.088 0.668 0.049
H 1.505 -3.780 -1.515
H 0.386 2.513 -1.692
C 1.452 -1.850 -0.627
C -0.962 1.697 0.386
O 1.838 -0.931 -1.321
C 2.031 -3.239 -0.729
H 1.943 -3.802 0.199
H -2.722 2.225 1.484

**CC(=O)Nc1cncc(C=O)c1, C8H8N2O2**

Rotational constants (GHz): 1.973, 0.529, 0.418

20
CC(=O)Nc1cncc(C=O)c1 C8H8N2O2
H -1.009 2.041 -0.422
N -0.503 -1.122 -2.532
C 0.641 -2.063 -0.656
C -0.189 1.744 1.414
C -0.674 3.122 1.788
N -0.515 1.365 0.135
H -0.040 3.507 2.580
C -0.244 0.143 -0.492
H 1.714 -3.043 0.978
H -1.694 3.049 2.164
C 0.443 -0.913 0.101
H -0.665 3.809 0.944
O 0.413 1.029 2.188
H 0.315 -3.020 -2.551
H 0.807 -0.834 1.113
O 1.596 -4.241 -0.636
C 1.372 -3.203 -0.060
H -1.234 0.782 -2.291
C -0.692 -0.024 -1.805
C 0.157 -2.128 -1.961

**CC(=O)Nc1cncc(CO)c1, C8H10N2O2**

Rotational constants (GHz): 1.689, 0.543, 0.425

22
CC(=O)Nc1cncc(CO)c1 C8H10N2O2
H -3.804 2.077 0.457
N 0.348 -2.657 -0.569
C 3.105 -0.407 0.648
C -0.651 -1.787 -0.666
C -0.533 -0.426 -0.376
H -3.739 1.717 -1.272
C -3.227 2.222 -0.455
C -1.828 1.699 -0.236
H 2.604 -0.392 2.526
C 0.709 0.052 0.039
H 3.899 -0.900 0.091
H 0.841 1.098 0.265
N -1.677 0.369 -0.534
H 3.210 0.672 0.510
O 3.318 -0.768 2.007
H -3.169 3.285 -0.659
H 2.333 -2.912 -0.085
O -0.931 2.397 0.191
C 1.530 -2.190 -0.165
H -2.493 -0.110 -0.872
H -1.606 -2.185 -0.995
C 1.759 -0.853 0.149